Reaction thermochemistry (computed, isolated molecules, 298.15 K, machine-learned potential, ±2 kJ/mol)

| reaction | type | heat of reaction (kJ/mol) | ΔG (kJ/mol) | log10 K |
| --- | --- | --- | --- | --- |
| C=Cc1nnco1 + hydrogen bromide, Br = BrCCc1nnco1 | addition of hydrogen bromide to the C=C bond | -61.4 | -19.7 | 3.4 |
| C=Cc1nnco1 + hydrogen, [H][H] = CCc1nnco1 | hydrogenation of the C=C bond | -122.9 | -88.8 | 15.5 |
| C=Cc1nnco1 + water, O = CC(O)c1nnco1 | addition of water to the C=C bond | -37.7 | 7.4 | -1.3 |
| C=Cc1nnco1 + water, O = OCCc1nnco1 | addition of water to the C=C bond | -41.0 | 6.0 | -1.1 |
| C=CCCF + methane, C = ethylene, C=C + CCCF | exchange of groups with methane | 18.9 | 15.9 | -2.8 |
| C=CCCF + chlorine, ClCl = C=CCC(F)Cl + hydrogen chloride, Cl | chlorination of a saturated carbon | -132.1 | -129.4 | 22.7 |
| C=CCCF + water, O = CC(O)CCF | addition of water to the C=C bond | -55.7 | -7.1 | 1.2 |
| C=CCCF + hydrogen chloride, Cl = CC(Cl)CCF | addition of hydrogen chloride to the C=C bond | -77.1 | -31.6 | 5.5 |
| C=C(C)CC(=N)OC + water, O = COC(=N)CC(C)CO | addition of water to the C=C bond | -27.9 | 19.0 | -3.3 |
| C=C(C)CC(=N)OC + hydrogen bromide, Br = COC(=N)CC(C)(C)Br | addition of hydrogen bromide to the C=C bond | -74.1 | -25.9 | 4.5 |
| C=C(C)CC(=N)OC + methane, C = C=CCC(=N)OC + ethane, CC | exchange of groups with methane | 27.0 | 22.5 | -3.9 |
| C=C(C)CC(=N)OC + hydrogen, [H][H] = COC(=N)CC(C)C | hydrogenation of the C=C bond | -118.1 | -81.4 | 14.3 |
| Cc1cnc(CCO)o1 = Cc1cnc(CC=O)o1 + hydrogen, [H][H] | loss of hydrogen from the alcohol | 90.6 | 49.9 | -8.7 |
| Cc1cnc(CCO)o1 + chlorine, ClCl = Cc1cnc(CC(O)Cl)o1 + hydrogen chloride, Cl | chlorination of a saturated carbon | -142.3 | -138.6 | 24.3 |
| Cc1cnc(CCO)o1 + nitric acid, O[N+](=O)[O-] = Cc1oc(CCO)nc1[N+](=O)[O-] + water, O | nitration of the aromatic ring with nitric acid | -108.2 | -104.8 | 18.4 |
| Cc1cnc(CCO)o1 = C=Cc1ncc(C)o1 + water, O | loss of water | 39.9 | -7.9 | 1.4 |